Calculated reaction enthalpies from bond strengths (gas phase, 298.15 K, bond dissociation enthalpies in kJ/mol, machine-learned potential, ±2 kJ/mol):

C=CC(=C)C(C)C + chloromethane, CCl -> methane, C + C=C(C=CCl)C(C)C: ΔH -21 kJ/mol
  broken: H-C in C=CC(=C)C(C)C 463, C-Cl in chloromethane, CCl 350
  formed: H-C in methane, C 438, C-Cl in C=C(C=CCl)C(C)C 396

CC(C)CNS(=O)(=O)CN + hydrogen chloride, Cl -> chloromethane, CCl + CCCNS(=O)(=O)CN: ΔH 41 kJ/mol
  broken: C-C in CC(C)CNS(=O)(=O)CN 375, Cl-H in hydrogen chloride, Cl 431
  formed: C-Cl in chloromethane, CCl 350, C-H in CCCNS(=O)(=O)CN 415